Relaxed molecules: computed positions (Å); atoms in the order of the SMILES, hydrogens last

C#CCCSSCSC:

{"atoms": ["C", "C", "C", "C", "S", "S", "C", "S", "C", "H", "H", "H", "H", "H", "H", "H", "H", "H", "H"],
 "positions": [[0.218, 1.913, 3.242], [0.439, 1.906, 2.057], [0.727, 1.847, 0.625], [1.519, 0.59, 0.277], [1.835, 0.424, -1.502], [-0.025, 0.231, -2.291], [-0.28, -1.569, -2.317], [-0.335, -2.408, -0.732], [-1.79, -1.619, -0.029], [0.021, 1.933, 4.284], [1.285, 2.732, 0.319], [-0.21, 1.847, 0.065], [1.018, -0.307, 0.63], [2.512, 0.627, 0.726], [-1.219, -1.707, -2.857], [0.525, -2.03, -2.884], [-1.915, -2.021, 0.974], [-2.677, -1.844, -0.618], [-1.648, -0.542, 0.032]]}

Bonds of each atom but hydrogen, with their lengths:
C1: C2 1.205, H10 1.061
C2: C1 1.205, C3 1.462
C3: C2 1.462, C4 1.526, H11 1.090, H12 1.092
C4: C3 1.526, S5 1.814, H13 1.086, H14 1.090
S5: C4 1.814, S6 2.030
S6: S5 2.030, C7 1.818
C7: S6 1.818, S8 1.794, H15 1.092, H16 1.087
S8: C7 1.794, C9 1.798
C9: S8 1.798, H17 1.088, H18 1.088, H19 1.088

Angles: C1–C2–C3 178°, C2–C3–C4 111°, C3–C4–S5 113°, C4–S5–S6 103°, S5–S6–C7 103°, S6–C7–S8 117°, C7–S8–C9 99°

C=CO[C@@H](/C=C/OC(C)=O)CC:

{"atoms": ["C", "C", "O", "C", "C", "C", "O", "C", "C", "O", "C", "C", "H", "H", "H", "H", "H", "H", "H", "H", "H", "H", "H", "H", "H", "H"],
 "positions": [[2.446, 1.454, 0.001], [2.816, 0.19, -0.213], [2.131, -0.951, 0.036], [0.819, -0.838, 0.597], [-0.171, -0.483, -0.465], [-0.981, 0.562, -0.358], [-1.915, 0.813, -1.343], [-2.664, 1.943, -1.206], [-3.614, 2.072, -2.355], [-2.552, 2.709, -0.291], [0.513, -2.189, 1.223], [1.471, -2.55, 2.347], [3.149, 2.233, -0.245], [1.486, 1.743, 0.394], [3.785, -0.048, -0.631], [0.832, -0.07, 1.378], [-0.224, -1.13, -1.332], [-0.986, 1.263, 0.463], [-4.191, 1.156, -2.463], [-4.27, 2.918, -2.186], [-3.048, 2.218, -3.273], [0.546, -2.944, 0.434], [-0.513, -2.154, 1.591], [2.493, -2.601, 1.98], [1.434, -1.805, 3.143], [1.213, -3.515, 2.779]]}

Bonds of each atom but hydrogen, with their lengths:
C1: C2 1.334, H13 1.078, H14 1.077
C2: C1 1.334, O3 1.354, H15 1.082
O3: C2 1.354, C4 1.431
C4: O3 1.431, C5 1.495, C11 1.520, H16 1.095
C5: C4 1.495, C6 1.326, H17 1.083
C6: C5 1.326, O7 1.380, H18 1.080
O7: C6 1.380, C8 1.363
C8: O7 1.363, C9 1.496, O10 1.199
C9: C8 1.496, H19 1.088, H20 1.084, H21 1.088
O10: C8 1.199
C11: C4 1.520, C12 1.520, H22 1.093, H23 1.091
C12: C11 1.520, H24 1.087, H25 1.091, H26 1.088

Angles: C1–C2–O3 129°, C2–O3–C4 118°, O3–C4–C5 110°, O3–C4–C11 106°, C5–C4–C11 112°, C4–C5–C6 122°, C5–C6–O7 120°, C6–O7–C8 117°, O7–C8–C9 110°, O7–C8–O10 124°, C9–C8–O10 126°, C4–C11–C12 113°

O=C(Cc1ccc([N+](=O)[O-])cc1)/N=C\C1CCC1:

{"atoms": ["O", "C", "C", "C", "C", "C", "C", "N", "O", "O", "C", "C", "N", "C", "C", "C", "C", "C", "H", "H", "H", "H", "H", "H", "H", "H", "H", "H", "H", "H", "H", "H"],
 "positions": [[2.111, -1.959, 2.035], [1.026, -1.445, 2.18], [0.838, -0.075, 2.812], [0.383, 0.916, 1.773], [1.311, 1.476, 0.892], [0.909, 2.363, -0.096], [-0.437, 2.683, -0.187], [-0.874, 3.623, -1.227], [-0.024, 4.057, -1.99], [-2.06, 3.911, -1.267], [-1.385, 2.145, 0.667], [-0.965, 1.254, 1.645], [-0.177, -2.081, 1.857], [-0.546, -2.226, 0.647], [0.138, -1.747, -0.583], [-0.702, -0.908, -1.579], [-0.01, -1.662, -2.733], [0.338, -2.778, -1.724], [0.094, -0.153, 3.604], [1.794, 0.219, 3.238], [2.356, 1.213, 0.982], [1.613, 2.807, -0.783], [-2.421, 2.424, 0.56], [-1.689, 0.82, 2.321], [-1.482, -2.762, 0.487], [1.077, -1.25, -0.346], [-0.602, 0.173, -1.524], [-1.758, -1.174, -1.511], [-0.609, -1.928, -3.599], [0.884, -1.138, -3.066], [1.31, -3.26, -1.788], [-0.441, -3.54, -1.694]]}

Bonds of each atom but hydrogen, with their lengths:
O1: C2 1.209
C2: O1 1.209, C3 1.520, N13 1.399
C3: C2 1.520, C4 1.506, H19 1.089, H20 1.087
C4: C3 1.506, C5 1.397, C12 1.396
C5: C4 1.397, C6 1.387, H21 1.081
C6: C5 1.387, C7 1.387, H22 1.079
C7: C6 1.387, N8 1.468, C11 1.385
N8: C7 1.468, O9 1.222, O10 1.221
O9: N8 1.222
O10: N8 1.221
C11: C7 1.385, C12 1.388, H23 1.078
C12: C4 1.396, C11 1.388, H24 1.081
N13: C2 1.399, C14 1.273
C14: N13 1.273, C15 1.487, H25 1.090
C15: C14 1.487, C16 1.550, C18 1.551, H26 1.089
C16: C15 1.550, C17 1.542, H27 1.087, H28 1.091
C17: C16 1.542, C18 1.544, H29 1.086, H30 1.088
C18: C15 1.551, C17 1.544, H31 1.087, H32 1.090

Angles: O1–C2–C3 123°, O1–C2–N13 123°, C3–C2–N13 114°, C2–C3–C4 110°, C3–C4–C5 120°, C3–C4–C12 121°, C5–C4–C12 119°, C4–C5–C6 121°, C5–C6–C7 118°, C6–C7–N8 119°, C6–C7–C11 122°, N8–C7–C11 119°, C7–N8–O9 118°, C7–N8–O10 118°, O9–N8–O10 125°, C7–C11–C12 118°, C4–C12–C11 121°, C2–N13–C14 121°, N13–C14–C15 128°, C14–C15–C16 117°, C14–C15–C18 117°, C16–C15–C18 88°, C15–C16–C17 88°, C16–C17–C18 88°, C15–C18–C17 88°

C/C(O)=C\N:

{"atoms": ["C", "C", "O", "C", "N", "H", "H", "H", "H", "H", "H", "H"],
 "positions": [[-0.398, 0.385, -1.358], [-0.189, -0.557, -0.227], [-0.583, -1.832, -0.578], [0.328, -0.276, 0.973], [0.892, 0.956, 1.378], [-1.426, 0.306, -1.713], [0.259, 0.137, -2.192], [-0.215, 1.417, -1.071], [-0.363, -2.432, 0.138], [0.418, -1.067, 1.708], [0.503, 1.279, 2.252], [0.775, 1.683, 0.688]]}

Bonds of each atom but hydrogen, with their lengths:
C1: C2 1.487, H6 1.090, H7 1.090, H8 1.087
C2: C1 1.487, O3 1.380, C4 1.337
O3: C2 1.380, H9 0.960
C4: C2 1.337, N5 1.414, H10 1.084
N5: C4 1.414, H11 1.010, H12 1.009

Angles: C1–C2–O3 111°, C1–C2–C4 127°, O3–C2–C4 122°, C2–C4–N5 126°

C=C[C@@H]([SiH3])OC(=O)Cc1ccc(Cl)cc1:

{"atoms": ["C", "C", "C", "Si", "O", "C", "O", "C", "C", "C", "C", "C", "Cl", "C", "C", "H", "H", "H", "H", "H", "H", "H", "H", "H", "H", "H", "H", "H"],
 "positions": [[-1.971, 0.709, -0.449], [-1.536, 1.888, -0.89], [-0.186, 2.471, -0.62], [-0.273, 3.921, 0.594], [0.694, 1.503, -0.012], [1.385, 0.719, -0.868], [1.38, 0.852, -2.063], [2.114, -0.368, -0.118], [1.144, -1.486, 0.178], [0.709, -2.322, -0.85], [-0.224, -3.321, -0.609], [-0.726, -3.481, 0.677], [-1.89, -4.725, 0.986], [-0.31, -2.662, 1.716], [0.625, -1.665, 1.458], [-2.968, 0.369, -0.687], [-1.345, 0.057, 0.144], [-2.189, 2.519, -1.484], [0.257, 2.801, -1.562], [1.059, 4.546, 0.71], [-1.242, 4.904, 0.075], [-0.717, 3.42, 1.906], [2.925, -0.717, -0.752], [2.519, 0.035, 0.807], [1.094, -2.18, -1.851], [-0.563, -3.968, -1.403], [-0.713, -2.802, 2.707], [0.946, -1.016, 2.261]]}

Bonds of each atom but hydrogen, with their lengths:
C1: C2 1.332, H16 1.080, H17 1.081
C2: C1 1.332, C3 1.495, H18 1.085
C3: C2 1.495, Si4 1.893, O5 1.443, H19 1.092
Si4: C3 1.893, H20 1.476, H21 1.475, H22 1.473
O5: C3 1.443, C6 1.351
C6: O5 1.351, O7 1.202, C8 1.508
O7: C6 1.202
C8: C6 1.508, C9 1.509, H23 1.087, H24 1.087
C9: C8 1.509, C10 1.395, C15 1.393
C10: C9 1.395, C11 1.388, H25 1.082
C11: C10 1.388, C12 1.390, H26 1.079
C12: C11 1.390, Cl13 1.731, C14 1.387
Cl13: C12 1.731
C14: C12 1.387, C15 1.391, H27 1.079
C15: C9 1.393, C14 1.391, H28 1.081

Angles: C1–C2–C3 125°, C2–C3–Si4 112°, C2–C3–O5 111°, Si4–C3–O5 106°, C3–O5–C6 116°, O5–C6–O7 124°, O5–C6–C8 111°, O7–C6–C8 125°, C6–C8–C9 109°, C8–C9–C10 120°, C8–C9–C15 121°, C10–C9–C15 119°, C9–C10–C11 121°, C10–C11–C12 119°, C11–C12–Cl13 119°, C11–C12–C14 121°, Cl13–C12–C14 119°, C12–C14–C15 119°, C9–C15–C14 121°

CSCN(C=O)CC(C)=O:

{"atoms": ["C", "S", "C", "N", "C", "O", "C", "C", "C", "O", "H", "H", "H", "H", "H", "H", "H", "H", "H", "H", "H"],
 "positions": [[3.162, -0.722, 0.058], [2.388, 0.815, -0.47], [1.056, 0.889, 0.752], [0.096, -0.177, 0.637], [-0.068, -1.095, 1.625], [-0.885, -1.992, 1.61], [-0.77, -0.222, -0.509], [-1.896, 0.798, -0.445], [-2.919, 0.697, -1.541], [-1.949, 1.629, 0.431], [3.575, -0.622, 1.06], [3.969, -0.929, -0.639], [2.449, -1.543, 0.027], [1.482, 0.857, 1.754], [0.569, 1.853, 0.614], [0.636, -0.945, 2.457], [-1.198, -1.223, -0.576], [-0.186, -0.04, -1.416], [-3.492, -0.221, -1.409], [-2.434, 0.64, -2.515], [-3.588, 1.551, -1.504]]}

Bonds of each atom but hydrogen, with their lengths:
C1: S2 1.800, H11 1.088, H12 1.086, H13 1.088
S2: C1 1.800, C3 1.809
C3: S2 1.809, N4 1.439, H14 1.089, H15 1.089
N4: C3 1.439, C5 1.359, C7 1.437
C5: N4 1.359, O6 1.213, H16 1.100
O6: C5 1.213
C7: N4 1.437, C8 1.521, H17 1.091, H18 1.094
C8: C7 1.521, C9 1.503, O10 1.209
C9: C8 1.503, H19 1.090, H20 1.090, H21 1.085
O10: C8 1.209

Angles: C1–S2–C3 99°, S2–C3–N4 114°, C3–N4–C5 122°, C3–N4–C7 119°, C5–N4–C7 119°, N4–C5–O6 125°, N4–C7–C8 113°, C7–C8–C9 115°, C7–C8–O10 122°, C9–C8–O10 123°

CCC1=CCC[C@@H]1S:

{"atoms": ["C", "C", "C", "C", "C", "C", "C", "S", "H", "H", "H", "H", "H", "H", "H", "H", "H", "H", "H", "H"],
 "positions": [[-1.145, 2.478, 0.092], [-0.045, 1.673, -0.582], [-0.025, 0.226, -0.209], [-0.834, -0.432, 0.629], [-0.452, -1.882, 0.772], [0.496, -2.098, -0.417], [1.045, -0.7, -0.735], [2.67, -0.339, 0.028], [-2.13, 2.088, -0.166], [-1.045, 2.445, 1.176], [-1.104, 3.52, -0.218], [0.933, 2.099, -0.345], [-0.143, 1.748, -1.669], [-1.646, 0.019, 1.178], [-1.309, -2.553, 0.74], [0.05, -2.056, 1.73], [1.285, -2.821, -0.226], [-0.084, -2.44, -1.274], [1.238, -0.559, -1.799], [2.247, -0.412, 1.296]]}

Bonds of each atom but hydrogen, with their lengths:
C1: C2 1.521, H9 1.090, H10 1.089, H11 1.088
C2: C1 1.521, C3 1.494, H12 1.093, H13 1.094
C3: C2 1.494, C4 1.338, C7 1.510
C4: C3 1.338, C5 1.506, H14 1.079
C5: C4 1.506, C6 1.536, H15 1.089, H16 1.095
C6: C5 1.536, C7 1.535, H17 1.087, H18 1.090
C7: C3 1.510, C6 1.535, S8 1.831, H19 1.091
S8: C7 1.831, H20 1.339

Angles: C1–C2–C3 114°, C2–C3–C4 129°, C2–C3–C7 121°, C4–C3–C7 110°, C3–C4–C5 112°, C4–C5–C6 103°, C5–C6–C7 105°, C3–C7–C6 103°, C3–C7–S8 111°, C6–C7–S8 114°

C=C[C@@H](O/C=C\c1ccc([N+](=O)[O-])cc1)C(C)=O:

{"atoms": ["C", "C", "C", "O", "C", "C", "C", "C", "C", "C", "N", "O", "O", "C", "C", "C", "C", "O", "H", "H", "H", "H", "H", "H", "H", "H", "H", "H", "H", "H", "H"],
 "positions": [[0.347, -0.538, -3.317], [1.039, -1.635, -3.017], [1.412, -2.037, -1.618], [1.067, -1.048, -0.659], [1.925, 0.002, -0.599], [1.687, 1.12, 0.1], [0.508, 1.484, 0.879], [0.488, 2.75, 1.482], [-0.595, 3.178, 2.233], [-1.674, 2.319, 2.382], [-2.826, 2.755, 3.176], [-2.781, 3.87, 3.675], [-3.762, 1.978, 3.291], [-1.693, 1.059, 1.804], [-0.603, 0.645, 1.055], [0.673, -3.334, -1.281], [-0.564, -3.235, -0.439], [1.09, -4.369, -1.743], [0.095, -0.311, -4.34], [0.026, 0.156, -2.552], [1.351, -2.33, -3.786], [2.481, -2.258, -1.56], [2.849, -0.119, -1.151], [2.484, 1.851, 0.069], [1.336, 3.409, 1.357], [-0.615, 4.15, 2.698], [-2.552, 0.422, 1.947], [-0.611, -0.335, 0.606], [-1.232, -2.477, -0.847], [-0.295, -2.919, 0.569], [-1.055, -4.201, -0.41]]}

Bonds of each atom but hydrogen, with their lengths:
C1: C2 1.331, H19 1.078, H20 1.082
C2: C1 1.331, C3 1.503, H21 1.082
C3: C2 1.503, O4 1.420, C16 1.530, H22 1.093
O4: C3 1.420, C5 1.357
C5: O4 1.357, C6 1.340, H23 1.083
C6: C5 1.340, C7 1.459, H24 1.082
C7: C6 1.459, C8 1.402, C15 1.403
C8: C7 1.402, C9 1.386, H25 1.081
C9: C8 1.386, C10 1.387, H26 1.078
C10: C9 1.387, N11 1.465, C14 1.386
N11: C10 1.465, O12 1.222, O13 1.222
O12: N11 1.222
O13: N11 1.222
C14: C10 1.386, C15 1.386, H27 1.079
C15: C7 1.403, C14 1.386, H28 1.078
C16: C3 1.530, C17 1.500, O18 1.208
C17: C16 1.500, H29 1.090, H30 1.090, H31 1.084
O18: C16 1.208

Angles: C1–C2–C3 124°, C2–C3–O4 112°, C2–C3–C16 108°, O4–C3–C16 109°, C3–O4–C5 115°, O4–C5–C6 124°, C5–C6–C7 129°, C6–C7–C8 118°, C6–C7–C15 124°, C8–C7–C15 118°, C7–C8–C9 122°, C8–C9–C10 118°, C9–C10–N11 119°, C9–C10–C14 122°, N11–C10–C14 119°, C10–N11–O12 118°, C10–N11–O13 118°, O12–N11–O13 125°, C10–C14–C15 119°, C7–C15–C14 121°, C3–C16–C17 118°, C3–C16–O18 118°, C17–C16–O18 124°